Tautomeric equilibria, computed (gas phase, 298.15 K, machine-learned potential, ±0.6 kcal/mol)

tautomer A                        tautomer B                        ΔH (A to B) (kcal/mol)  ΔG (A to B) (kcal/mol)
C=CC(C#N)OC(O)=COC(F)(F)F         C=CC(C#N)OC(=O)COC(F)(F)F         -23.9                   -23.4
C=CC(C#N)OC(=C)O                  C=CC(C#N)OC(C)=O                  -26.4                   -27.0
C=CC(C)OC(O)=Cc1ccc(C(F)(F)F)cc1  C=CC(C)OC(=O)Cc1ccc(C(F)(F)F)cc1  -21.2                   -21.3
C=CC(C=C)OC(=C)O                  C=CC(C=C)OC(C)=O                  -26.3                   -27.1
C=CC(=CO)OC(=O)CCCO               C=CC(C=O)OC(=O)CCCO               -5.1                    -4.4
C=CC(C=O)OC(O)=CCCO               C=CC(C=O)OC(=O)CCCO               -24.5                   -24.2
C=CC(=CO)OC(O)=CCCO               C=CC(C=O)OC(=O)CCCO               -26.1                   -26.8
C=CC(C=O)OC(O)=CCO                C=CC(C=O)OC(=O)CCO                -26.7                   -26.5
C=CC(=CO)OC(=O)CCO                C=CC(C=O)OC(=O)CCO                -2.4                    -3.4
C=CC(=CO)OC(O)=CCO                C=CC(C=O)OC(=O)CCO                -27.8                   -28.3
C=CC(C=O)OC(O)=Cc1ccc(N)cc1       C=CC(C=O)OC(=O)Cc1ccc(N)cc1       -23.0                   -23.2
C=CC(=CO)OC(O)=Cc1ccc(N)cc1       C=CC(C=O)OC(=O)Cc1ccc(N)cc1       -23.0                   -23.4
C=CC(=CO)OC(=O)Cc1ccc(N)cc1       C=CC(C=O)OC(=O)Cc1ccc(N)cc1       -1.0                    -2.1
C=CC(CC#N)OC(O)=CC(F)(F)F         C=CC(CC#N)OC(=O)CC(F)(F)F         -24.6                   -24.6
C=CC(CC#N)OC(O)=CC1CO1            C=CC(CC#N)OC(=O)CC1CO1            -20.6                   -21.2
C=CC(CC#N)OC(O)=CP(C)C            C=CC(CC#N)OC(=O)CP(C)C            -22.9                   -22.7
C=CC(C=C(O)O)OC(=O)CCOC           C=CC(CC(=O)O)OC(=O)CCOC           -22.9                   -23.8
C=CC(CC(=O)O)OC(O)=CCOC           C=CC(CC(=O)O)OC(=O)CCOC           -23.6                   -23.9
C=CC(C=C(O)O)OC(O)=CCOC           C=CC(CC(=O)O)OC(=O)CCOC           -46.0                   -46.4
C=CC(CC(=O)O)OC(=C)O              C=CC(CC(=O)O)OC(C)=O              -26.4                   -27.2
C=CC(C=C(O)O)OC(C)=O              C=CC(CC(=O)O)OC(C)=O              -18.0                   -19.4
C=CC(C=C(O)O)OC(=C)O              C=CC(CC(=O)O)OC(C)=O              -49.9                   -50.9